Enthalpies of isomers (calculated, isolated molecules, 298.15 K):

**C4H5BO2S (±1.5 kJ/mol)**

isomer	enthalpy above the lowest of these (kJ/mol)
OB(O)c1cccs1	0
OB(O)c1ccsc1	15
C#CC(=S)CB(O)O	212

**C6H6F4O3 (±2 kJ/mol)**

isomer	enthalpy above the lowest of these (kJ/mol)
O=C(CC(F)F)OC(=O)CC(F)F	0
O=C(/C=C/OC(F)(F)F)OCCF	68
O=C(/C=C/[C@H](O)OC(F)(F)F)CF	100

**C14H14 (±1 kJ/mol)**

isomer	enthalpy above the lowest of these (kJ/mol)
C#CC/C=C/C(=C)Cc1ccccc1	0
C#CC/C=C\C(=C)Cc1ccccc1	14

**C7H10O4S (±0.9 kJ/mol)**

isomer	enthalpy above the lowest of these (kJ/mol)
C=C(/C=C/CC(=O)O)S(C)(=O)=O	0
C=C(/C=C\CC(=O)O)S(C)(=O)=O	9

**C11H11NO3S (±3 kJ/mol)**

isomer	enthalpy above the lowest of these (kJ/mol)
CC[C@H]1Sc2c(C(=O)O)cccc2N1C=O	0
CS(=O)(=O)c1coc(Cc2ccccc2)n1	176
CS(=O)(=O)c1cc(Cc2ccccc2)no1	293
C[S@](=O)/C=C/C=C/c1ccc([N+](=O)[O-])cc1	510
C[S@](=O)[C@@H]1C=C(c2ccc([N+](=O)[O-])cc2)C1	544
C[S@](=O)CC=C=Cc1ccc([N+](=O)[O-])cc1	564

**C7H15NO2Si (±0.9 kJ/mol)**

isomer	enthalpy above the lowest of these (kJ/mol)
CC(C)(C)CC(=O)O/N=C\[SiH3]	0
CC(C)(C)CC(=O)O/N=C/[SiH3]	1